**Electron affinities of radicals (calculated, gas phase, 298.15 K, ±0.02 eV)**

| radical | anion | electron affinity (eV) |
| --- | --- | --- |
| CC(C)C1=CC=C(P(C)C)[N]1 | CC(C)c1ccc(P(C)C)[n-]1 | 2.214 |